Computed vibrations of C[C@@H]1CC[C@H](C(=O)NC(=O)c2ccn[nH]2)[C@H]1C(N)=O, C12H16N4O3 (gas phase, harmonic)

Harmonic vibrations (cm^-1): 17, 38, 43, 57, 70, 83, 124, 126, 140, 161, 190, 202, 211, 242, 291, 306, 328, 372, 389, 408, 461, 492, 528, 581, 604, 616, 618, 632, 642, 658, 700, 722, 751, 773, 795, 809, 871, 886, 893, 898, 936, 941, 964, 978, 988, 1035, 1047, 1069, 1079, 1100, 1116, 1139, 1149, 1156, 1174, 1197, 1214, 1248, 1257, 1274, 1282, 1296, 1319, 1323, 1329, 1348, 1350, 1391, 1404, 1416, 1443, 1449, 1488, 1497, 1502, 1512, 1515, 1520, 1592, 1629, 1747, 1763, 1765, 3027, 3030, 3042, 3056, 3065, 3081, 3097, 3103, 3119, 3134, 3256, 3272, 3579, 3599, 3655, 3721
Zero-point energy: 7.780 eV
Entropy at 298.15 K (vibrations below 60 cm^-1 counted as 60): 575.9 J/(mol K)
Rotational constants (GHz): 0.873, 0.176, 0.166